**Conformers of CC#C/N=C\C=C/S, computed (gas phase, atoms numbered as in the SMILES, hydrogens last, from a machine-learned potential, ±0.4 kJ/mol)**

conformer	shape	relative energy (kJ/mol)
1	N4-C5-C6-C7 -180°; C6-C7-S8-H15 180°	0.00
2	N4-C5-C6-C7 -179°; C6-C7-S8-H15 0°	2.45
3	N4-C5-C6-C7 -49°; C6-C7-S8-H15 3°	13.62

15
CC#C/N=C\C=C/S conformer 1, 0.00 kJ/mol
C 0.0571 2.3134 2.7220
C -0.4812 1.6668 1.5296
C -0.9305 1.1305 0.5425
N -1.5425 0.6188 -0.5415
C -0.9840 -0.3433 -1.1957
C 0.2855 -0.9634 -0.8871
C 0.8216 -1.9659 -1.6063
S 0.0749 -2.6814 -3.0177
H -0.6196 2.1804 3.5648
H 0.1759 3.3828 2.5557
H 1.0266 1.9012 2.9956
H -1.5373 -0.7050 -2.0574
H 0.8262 -0.5914 -0.0274
H 1.7764 -2.3835 -1.3231
H 1.0508 -3.5599 -3.2539

15
CC#C/N=C\C=C/S conformer 2, 2.45 kJ/mol
C -3.4931 -0.0309 -0.3230
C -2.0965 -0.0208 -0.7463
C -0.9368 -0.0164 -1.0916
N 0.3054 -0.0169 -1.6086
C 1.3284 -0.0061 -0.8203
C 1.2865 0.0070 0.6233
C 2.3528 0.0330 1.4460
S 4.0601 0.0608 1.1034
H -4.1602 -0.1504 -1.1744
H -3.7479 0.9006 0.1800
H -3.6785 -0.8474 0.3730
H 2.2900 -0.0090 -1.3218
H 0.3039 -0.0025 1.0760
H 2.1838 0.0405 2.5150
H 4.0022 0.0586 -0.2309

15
CC#C/N=C\C=C/S conformer 3, 13.62 kJ/mol
C -2.3948 0.8745 -1.3641
C -0.9518 0.7671 -1.1843
C 0.2368 0.6342 -0.9998
N 1.5747 0.5969 -0.8876
C 2.1503 -0.2675 -0.1234
C 1.5488 -1.2647 0.7583
C 0.5809 -1.0956 1.6771
S -0.2580 0.3313 2.1956
H -2.7345 0.1618 -2.1142
H -2.6766 1.8721 -1.6959
H -2.9158 0.6580 -0.4326
H 3.2349 -0.2763 -0.1804
H 2.0125 -2.2438 0.7253
H 0.2805 -1.9528 2.2662
H 0.3120 1.2048 1.3597